Geometry and vibrations (computed, isolated molecules, Å, at the energy minimum):

O=C(CCO)/N=C/[N+](=O)[O-], C4H6N2O4

Harmonic vibrations (cm^-1): 32, 37, 78, 123, 140, 160, 246, 264, 368, 449, 467, 528, 588, 647, 694, 763, 857, 890, 959, 964, 994, 1071, 1103, 1132, 1219, 1262, 1307, 1372, 1396, 1408, 1426, 1448, 1512, 1629, 1737, 1782, 3046, 3049, 3094, 3120, 3163, 3825
Zero-point energy: 72.0 kcal/mol
Entropy at 298.15 K (vibrations below 60 cm^-1 counted as 60): 423.7 J/(mol K)
Rotational constants (GHz): 3.863, 0.532, 0.517

16
C4H6N2O4
H -1.515 2.260 0.474
H 1.794 0.597 -1.462
O -2.286 1.769 0.180
C -1.213 -0.399 0.387
C 0.163 0.174 0.575
H -1.353 -0.608 -0.676
H -3.264 0.099 0.742
C -2.286 0.549 0.893
O 0.410 1.222 1.116
O 3.608 -0.700 -2.291
N 3.009 -1.154 -1.323
H -1.248 -1.361 0.903
O 3.243 -2.189 -0.739
N 1.206 -0.678 0.119
C 1.883 -0.301 -0.858
H -2.151 0.720 1.962

O=C(CCO)/N=C\[N+](=O)[O-], C4H6N2O4

Harmonic vibrations (cm^-1): 31, 45, 111, 147, 164, 211, 258, 322, 387, 489, 515, 520, 575, 637, 701, 775, 819, 890, 925, 930, 973, 1076, 1098, 1116, 1214, 1260, 1320, 1371, 1391, 1401, 1435, 1451, 1515, 1625, 1754, 1790, 3036, 3053, 3104, 3115, 3209, 3807
Zero-point energy: 72.3 kcal/mol
Entropy at 298.15 K (vibrations below 60 cm^-1 counted as 60): 411.6 J/(mol K)
Rotational constants (GHz): 3.188, 0.742, 0.691

16
C4H6N2O4
N -0.888 1.637 -1.842
N 1.034 1.393 -0.396
H -0.973 -1.846 2.139
O 1.272 -0.821 -0.850
H -0.798 0.423 1.221
O -1.368 0.576 -1.484
O 0.721 -2.584 1.342
H 0.560 3.147 -1.390
C 0.787 0.017 -0.135
O -1.311 2.377 -2.713
H 1.204 -2.513 0.513
C 0.351 2.114 -1.145
C -0.378 -1.705 1.240
H -1.003 -1.951 0.377
H 0.735 -0.012 1.972
C 0.057 -0.251 1.151

O=C(CCO)/N=C/c1ccccc1, C10H11NO2

Harmonic vibrations (cm^-1): 34, 38, 65, 97, 128, 165, 212, 256, 286, 314, 410, 423, 472, 527, 538, 582, 622, 627, 688, 703, 769, 831, 864, 882, 911, 944, 977, 998, 1014, 1017, 1026, 1046, 1077, 1099, 1105, 1146, 1176, 1193, 1217, 1248, 1269, 1332, 1353, 1388, 1401, 1413, 1435, 1451, 1487, 1513, 1532, 1628, 1651, 1672, 1741, 3023, 3046, 3060, 3092, 3109, 3178, 3188, 3199, 3208, 3214, 3798
Zero-point energy: 121.7 kcal/mol
Entropy at 298.15 K (vibrations below 60 cm^-1 counted as 60): 458.3 J/(mol K)
Rotational constants (GHz): 3.152, 0.284, 0.270

24
C10H11NO2
H -1.229 4.280 -1.042
C 1.569 -1.814 -0.021
H -0.600 0.423 1.456
C 2.297 -2.948 0.302
C 0.702 -1.738 2.233
C -0.743 1.742 -0.633
C -0.004 0.001 0.642
C -1.503 1.854 -1.926
C 2.230 -3.480 1.590
H 2.918 -3.421 -0.445
N 0.004 0.552 -0.511
C -2.400 3.078 -1.962
O -0.725 2.617 0.209
H 1.606 -1.388 -1.013
H 0.081 -1.260 2.979
H -2.075 0.934 -2.070
C 0.767 -1.203 0.947
H -0.769 1.893 -2.733
H 1.382 -3.288 3.553
H -3.126 3.027 -1.146
C 1.433 -2.876 2.555
O -1.660 4.280 -1.902
H 2.798 -4.365 1.837
H -2.951 3.099 -2.900

O=C(CCO)/N=C\c1cccs1, C8H9NO2S

Harmonic vibrations (cm^-1): 35, 41, 59, 112, 138, 164, 198, 247, 315, 399, 432, 488, 532, 538, 576, 599, 650, 672, 724, 730, 776, 805, 850, 879, 899, 926, 964, 978, 1071, 1076, 1100, 1103, 1134, 1221, 1239, 1256, 1266, 1367, 1388, 1402, 1433, 1438, 1449, 1463, 1512, 1554, 1702, 1735, 3032, 3041, 3092, 3110, 3112, 3210, 3230, 3252, 3794
Zero-point energy: 100.8 kcal/mol
Entropy at 298.15 K (vibrations below 60 cm^-1 counted as 60): 449.7 J/(mol K)
Rotational constants (GHz): 1.568, 0.556, 0.457

21
C8H9NO2S
H -2.214 -1.825 -0.969
H 1.717 -1.786 3.035
N -1.667 0.106 -1.090
C -0.928 1.219 -0.697
O -1.266 1.922 0.234
H -0.095 1.524 -2.625
O 1.414 2.864 0.080
S 0.372 -0.549 1.439
H 1.727 3.054 -1.902
C 0.249 1.533 -1.589
C -0.568 -2.854 0.834
H 0.622 -4.047 2.264
H -1.147 -3.629 0.354
H 0.972 0.720 -1.484
C -0.683 -1.525 0.489
C -1.564 -1.051 -0.567
C 0.891 2.862 -1.232
C 0.971 -1.914 2.269
H 0.162 3.665 -1.362
C 0.383 -3.079 1.855
H 0.652 2.790 0.663

O=C(CCc1ccccc1)/N=C/B(O)O, C10H12BNO3

Harmonic vibrations (cm^-1): 22, 29, 36, 59, 76, 113, 165, 188, 201, 236, 300, 344, 384, 409, 458, 483, 505, 541, 573, 596, 627, 643, 667, 692, 710, 745, 777, 815, 844, 860, 913, 957, 974, 989, 992, 1007, 1019, 1026, 1040, 1054, 1063, 1106, 1158, 1174, 1205, 1224, 1238, 1257, 1320, 1323, 1351, 1364, 1390, 1405, 1474, 1480, 1483, 1494, 1535, 1632, 1654, 1668, 1771, 3042, 3060, 3063, 3087, 3125, 3168, 3182, 3190, 3199, 3210, 3790, 3856
Zero-point energy: 134.1 kcal/mol
Entropy at 298.15 K (vibrations below 60 cm^-1 counted as 60): 503.4 J/(mol K)
Rotational constants (GHz): 0.710, 0.496, 0.363

27
C10H12BNO3
C 2.936 1.062 -0.320
C 0.149 1.368 -0.253
C -0.452 -1.810 0.310
H -3.170 0.734 -1.038
C -1.672 -0.726 -1.338
C 2.274 1.170 0.898
H 0.439 -1.662 -0.306
H -2.296 -2.320 1.910
H 2.830 1.128 1.824
O -1.482 -1.319 -2.372
H -1.968 1.143 -2.253
O 0.771 -3.005 2.179
H -1.627 2.564 -0.287
H 0.679 -3.441 3.029
O -1.563 -2.701 2.406
H 0.274 1.275 -2.400
B -0.413 -2.548 1.707
C 2.207 1.107 -1.502
C 0.892 1.320 0.927
C 0.824 1.258 -1.469
H 4.009 0.938 -0.346
H -1.688 1.194 0.799
H 2.712 1.018 -2.454
C -1.352 1.512 -0.188
N -1.590 -1.369 -0.080
C -2.101 0.719 -1.261
H 0.380 1.390 1.878

O=C(CCc1ccccc1)/N=C\B(O)O, C10H12BNO3

Harmonic vibrations (cm^-1): 24, 37, 61, 70, 86, 152, 170, 203, 218, 264, 336, 368, 384, 410, 444, 481, 498, 555, 574, 625, 629, 670, 701, 714, 743, 752, 773, 782, 818, 860, 914, 947, 966, 978, 989, 1007, 1019, 1034, 1038, 1051, 1102, 1115, 1153, 1175, 1201, 1228, 1232, 1261, 1324, 1336, 1350, 1369, 1383, 1408, 1472, 1476, 1484, 1496, 1534, 1632, 1654, 1688, 1724, 3048, 3062, 3080, 3097, 3130, 3170, 3174, 3186, 3197, 3208, 3699, 3848
Zero-point energy: 134.4 kcal/mol
Entropy at 298.15 K (vibrations below 60 cm^-1 counted as 60): 492.5 J/(mol K)
Rotational constants (GHz): 0.757, 0.623, 0.454

27
C10H12BNO3
C -0.278 0.913 1.796
C 1.643 1.379 0.221
H -2.844 1.301 -1.056
C 1.973 -1.115 -0.000
C 2.464 0.156 0.641
C 0.171 1.217 0.508
B -0.620 -1.761 -1.475
H -0.441 1.587 -1.513
H 2.435 0.004 1.718
O -0.826 -2.390 -0.301
H 1.786 1.564 -0.843
N 1.882 -1.047 -1.395
O -1.653 -1.508 -2.322
C -0.772 1.354 -0.509
C 0.812 -1.334 -2.037
H -2.490 -1.793 -1.949
H 2.033 2.249 0.752
H -3.617 0.758 1.236
C -1.631 0.748 2.057
H -1.959 0.510 3.059
C -2.131 1.194 -0.250
C -2.563 0.888 1.033
H 0.437 0.803 2.602
O 1.780 -2.142 0.625
H -0.004 -2.555 0.181
H 3.505 0.296 0.344
H 0.909 -1.276 -3.122